Reaction enthalpies from bond strengths, calculated (gas phase, 298.15 K, bond dissociation enthalpies in kcal/mol, ±0.6 kcal/mol):

CS(=O)(=O)COc1cccc(F)c1 + hydrogen fluoride (F) -> fluorine (FF) + CS(=O)(=O)COc1ccccc1: ΔH 111.6 kcal/mol
  broken: F-C in CS(=O)(=O)COc1cccc(F)c1 126.4, F-H in hydrogen fluoride (F) 136.3
  formed: F-F in fluorine (FF) 38.3, C-H in CS(=O)(=O)COc1ccccc1 112.8

C=Cc1cnc(N(C)C)cn1 + ammonia (N) -> C=Cc1cnc(N)cn1 + dimethylamine (CNC): ΔH 4.8 kcal/mol
  broken: C-N in C=Cc1cnc(N(C)C)cn1 96.8, N-H in ammonia (N) 107.2
  formed: C-N in C=Cc1cnc(N)cn1 105.4, N-H in dimethylamine (CNC) 93.8

COc1cc(C(N)=O)ccc1[N+](=O)[O-] + methane (C) -> acetamide (CC(N)=O) + COc1ccccc1[N+](=O)[O-]: ΔH 4.7 kcal/mol
  broken: C-C in COc1cc(C(N)=O)ccc1[N+](=O)[O-] 100.6, C-H in methane (C) 104.7
  formed: C-C in acetamide (CC(N)=O) 87.7, C-H in COc1ccccc1[N+](=O)[O-] 112.9

CNC(=O)OCC(C)=O + hydrogen sulfide (S) -> methanethiol (CS) + CNC(=O)OCC=O: ΔH 12.5 kcal/mol
  broken: C-C in CNC(=O)OCC(C)=O 85.4, S-H in hydrogen sulfide (S) 90.9
  formed: C-S in methanethiol (CS) 74.4, C-H in CNC(=O)OCC=O 89.4